Geometry (computed, gas phase, Å, at the energy minimum):

23
C11H12
H 2.1088 1.9296 1.6485
C 4.2593 3.1337 0.6343
H -1.8301 -2.1660 -1.9990
H -3.6313 -2.3575 -2.1547
H -2.0060 -0.6912 1.5428
H 1.3255 0.9050 -1.1813
H -3.9774 -1.3568 0.0778
C -1.9121 -0.8466 0.4718
H -3.6373 -3.7944 -0.0823
C 5.1139 3.7818 1.1915
C 2.2172 1.8046 0.5773
H 0.0522 0.6001 1.5876
C 1.2136 1.0315 -0.1092
C -2.7810 -3.1635 -0.2649
C 0.1577 0.4703 0.5148
C 3.2701 2.3732 -0.0447
H -1.8331 -3.5597 0.0663
C -2.9672 -1.6667 -0.1572
C -0.8612 -0.3006 -0.1605
H -0.7550 -0.4244 -1.2327
H 5.8613 4.3480 1.6884
H 3.3878 2.2562 -1.1153
C -2.7759 -2.3066 -1.4992

Structure: C#C/C=C/C=C/C=C/C1CC1

21
C11H10
H -0.1067 1.8421 4.1218
C -0.1375 -0.2465 4.1089
H -0.8902 -1.8933 -3.1319
H -1.0716 -2.2125 4.7398
C 0.5624 1.1991 2.2044
H 1.0162 2.1296 1.8809
H 0.7183 1.4842 -0.4557
C -0.0246 -0.0823 -2.4922
H 1.4659 1.0912 4.1291
H 0.4265 0.8527 -2.8038
H -0.1483 -0.3626 -7.0637
C -0.6352 -1.2925 4.4404
C 0.1434 0.3207 1.2842
C -0.2283 -0.5309 -6.0189
C 0.2644 0.5505 -0.1385
C -0.1509 -0.3243 -1.0768
H -0.6050 -1.2601 -0.7672
C -0.3172 -0.7155 -4.8277
H -0.3099 -0.6101 1.6065
C 0.4665 1.0162 3.6931
C -0.4381 -0.9558 -3.4328

Structure: C#C/C=C/C=C/C=C/CC#C

21
C11H10
H 1.2897 -3.6577 -0.6817
C -0.6570 4.8533 2.8419
H -0.1945 -2.8660 -1.1648
C -0.8266 1.6752 1.2408
C 0.8884 -2.8220 -1.2603
H 2.5097 -1.4096 -0.8254
C -0.6923 -0.5304 0.0847
H 0.2406 1.8422 1.1866
H -2.6663 2.4709 1.8902
C 1.5748 -3.1446 -3.8192
H 1.8491 -3.2640 -4.8374
H -1.2630 -1.3766 -0.2731
C 0.7406 -0.5478 -0.1297
C -1.5947 2.6177 1.8249
H -0.2820 5.7574 3.2524
C -1.0746 3.8214 2.3710
C 1.4395 -1.5331 -0.7170
H 1.3028 0.3121 0.2094
H -2.4574 0.3512 0.7804
C 1.2563 -3.0111 -2.6648
C -1.3830 0.4616 0.6912

Structure: C#C/C=C/C=C\C=C/CC#C

19
C9H9Cl
H 5.5289 0.1477 3.6367
Cl -5.1255 -0.5700 -1.3966
C -3.6673 0.2277 -2.0857
C -0.4681 0.2535 0.0256
C 4.7969 -0.0503 2.8940
H 3.2765 -1.2157 0.2566
C 2.9863 -0.5392 1.0517
C 0.7692 -0.2830 0.0339
C 1.7493 -0.0024 1.0527
H -3.2653 -0.4450 -2.8369
H -1.1630 -0.7214 -1.7800
C 3.9561 -0.2666 2.0533
C -2.6764 0.5164 -1.0201
H 1.0572 -0.9623 -0.7621
H 1.4674 0.6733 1.8516
H -4.0315 1.1329 -2.5632
C -1.4511 -0.0288 -0.9952
H -2.9838 1.1995 -0.2367
H -0.7558 0.9338 0.8204

Structure: C#C/C=C/C=C/C=C/CCl

19
C9H9Cl
C 1.6614 -0.1366 0.2679
C -2.7104 -0.3744 -0.1041
C 3.8546 0.9166 0.0976
C -1.3758 -0.2594 -0.0334
C 2.9996 -0.1674 0.4317
C 0.8173 -1.2526 0.6239
Cl -4.4816 0.1264 -2.0859
H -3.0198 1.5712 -0.9353
H 1.2123 0.7587 -0.1405
H 3.4687 -1.0548 0.8397
H 5.2580 2.6240 -0.4187
H -3.1959 -1.2840 0.2307
H 1.3236 -2.1187 1.0335
H -1.0321 -2.2103 0.8121
H -4.3542 0.9905 0.0812
C -0.5267 -1.3058 0.4955
C -3.5891 0.6979 -0.6326
C 4.6044 1.8237 -0.1761
H -0.9144 0.6549 -0.3873

Structure: C#C/C=C/C=C\C=C\CCl